## Geometry, calculated (gas phase, Å, at the energy minimum)

19
C5H9NO3S
O -2.8446 -0.0344 1.1555
H -0.7250 -0.6729 -2.2456
S 1.4470 -0.3976 -1.2926
C -0.6083 -0.2582 0.6476
H 0.3091 1.4945 -0.3283
O 1.4411 -1.8193 -0.8588
H -0.1109 -0.6777 2.7916
H 1.7821 1.3363 1.7003
N -1.9840 0.2065 0.3268
C 1.2760 0.4317 1.3797
O -2.1650 0.7854 -0.7355
H 1.9580 -0.4150 1.4237
H -0.5820 0.9943 2.4198
C -0.0837 0.1046 2.0409
H 0.0877 0.8040 -2.8401
H -0.5749 -1.3262 0.4296
H 0.6003 -0.8003 -3.4369
C 0.5619 0.4905 0.0071
C 0.2152 -0.2463 -2.5848
SMILES: C[S@](=O)[C@@H]1CC[C@H]1[N+](=O)[O-]

15
C6H6N2S
H -1.0841 1.2008 -2.5465
H -0.7315 -0.9373 -3.7978
C 0.3838 1.4566 3.2525
C -0.4696 -0.8503 -2.7531
C 0.1680 -0.6084 -0.1807
H -0.2015 1.6422 1.2138
N -0.3438 0.4631 -0.7670
N 0.0473 -1.9359 -2.1594
C -0.6629 0.3311 -2.0611
C 0.3609 -1.8121 -0.8808
S 0.6410 -0.5940 1.5143
H 0.7774 -2.6774 -0.3800
H 0.7961 0.8265 4.0277
C 0.2104 1.0287 2.0021
H 0.1085 2.4664 3.5160
SMILES: C=CSc1cnccn1

23
C11H8F2N2
H 0.1013 1.9864 2.6489
N 2.3349 0.4534 -2.3525
N -0.8694 0.6095 5.6981
C -0.3214 1.0692 2.2660
C -0.8774 0.1424 3.1481
F 3.1082 1.0845 -4.3668
H -1.8913 -1.7401 3.3495
F 0.9826 1.3264 -4.0008
C 2.0549 0.5264 -3.7448
H -1.8101 -1.1435 -1.3977
C -1.4618 -1.2764 1.2976
C -0.3274 0.8118 0.9033
H 1.8717 -0.4493 -4.1978
C -0.8728 0.4029 4.5585
C -0.8791 -0.3720 0.4027
C 1.4139 0.0340 -1.5696
H -1.9117 -2.1842 0.9190
C 0.0783 -0.4418 -1.9259
H 0.0712 1.5486 0.2205
H -0.1175 -0.6671 -2.9651
C -0.9015 -0.6775 -1.0342
H 1.6781 -0.0107 -0.5175
C -1.4537 -1.0330 2.6606
SMILES: N#Cc1ccc(/C=C\C=N/C(F)F)cc1

23
C11H8F2N2
H -0.3457 3.3377 0.6050
H 1.6347 -2.3647 -0.9310
C 0.4123 -0.0067 1.1941
H -2.4993 2.6658 -3.2252
N -0.9930 2.7860 -1.8061
C 1.0349 -4.1811 0.9248
H 0.3988 1.8531 2.3086
C 0.0844 -0.8481 2.2633
H -0.3365 -0.4224 3.1640
C 0.9853 -0.5680 0.0482
C -0.2654 2.2821 0.3838
C 1.1881 -1.9366 -0.0458
C 0.8260 -2.7652 1.0167
H 0.0107 -2.8632 3.0010
N 1.2034 -5.3246 0.8527
C -0.7190 1.8868 -0.9412
H -0.8406 0.8277 -1.1555
C 0.2767 -2.2168 2.1778
F -1.3797 1.0251 -3.2974
C -1.4628 2.3690 -3.0794
F -0.7011 2.9531 -4.0262
C 0.1846 1.4391 1.3302
H 1.3032 0.0720 -0.7622
SMILES: N#Cc1ccc(/C=C\C=N\C(F)F)cc1

34
C13H17NO3
H 1.6659 2.4390 0.9421
H 2.1650 0.7500 1.0878
C -1.1528 1.7818 -2.1020
C 1.5522 -1.6629 1.5996
H -1.4588 2.8124 -1.9683
H 1.7212 -4.0334 0.4677
C 1.3692 1.4059 0.7552
H -2.4520 0.4353 0.7313
C -0.1277 0.0754 -3.4584
C -0.5185 1.3987 -3.2778
H -1.5141 2.2348 2.0703
H -0.0871 -1.8887 -2.5990
H 1.1805 -2.8211 -0.7054
H 0.3618 -0.2269 -4.3733
O -1.1544 -0.0487 2.8876
H 1.9848 -0.1598 3.0206
C -0.3785 -0.8567 -2.4579
N 0.1258 1.1216 1.4495
H -0.3339 2.1289 -4.0533
C -2.0281 1.2909 0.2079
H 1.2438 1.2678 -0.3196
C -1.0108 -0.4678 -1.2800
C 1.1222 -0.7481 2.7196
H 0.7833 -1.3540 3.5558
C -1.4046 0.8558 -1.0881
H -0.6289 2.8733 0.6734
O 0.5646 -2.4959 1.2490
C 0.8967 -3.3876 0.1780
H -2.8368 1.9995 0.0175
H -1.2019 -1.1936 -0.4988
C -0.0683 0.1335 2.3569
O 2.6390 -1.6587 1.0788
C -1.0187 1.9674 1.1382
H -0.0003 -3.9681 -0.0048
SMILES: COC(=O)CC(=O)N(C)CCc1ccccc1

19
C6H11ClO
H 2.7641 -0.2850 -0.3767
C -0.3871 0.9221 -0.8352
H -0.8745 -1.1943 -0.8842
O -1.3248 0.5166 1.9125
H -1.9557 0.4574 2.6302
C -1.6774 -0.4434 0.9225
H 1.4327 1.4598 -1.9634
H -0.8838 0.9333 -1.8038
H 0.9697 -0.3032 1.3319
C 1.7232 -0.2988 -0.6925
H -0.8100 1.7257 -0.2366
H -2.6417 -0.1926 0.4709
H -1.7496 -1.4417 1.3623
H 1.5119 1.7986 -0.2429
C 0.7822 -0.8027 0.3838
C 1.1436 1.0882 -0.9827
H 1.6370 -0.9462 -1.5672
C -0.6039 -0.4408 -0.1409
Cl 0.9442 -2.5529 0.7118
SMILES: OC[C@H]1CCC[C@@H]1Cl